## Bond dissociation enthalpies, computed (isolated molecules, 298.15 K, ±1.9 kJ/mol)

### C=C=CCC(C)(C)C

bond: radicals formed; bond dissociation enthalpy (kJ/mol)
C-C: [CH2]C=C=C + tert-butyl radical, C[C](C)C; 310.4
C-C: [CH]=C=C + [CH2]C(C)(C)C; 335.2
C-H: C=C=[C]CC(C)(C)C + hydrogen atom, [H]; 363.7
C-C: C=C=CC[C](C)C + methyl radical, [CH3]; 366.2
C-H: C=C=C[CH]C(C)(C)C + hydrogen atom, [H]; 367.5
C-H: [CH]=C=CCC(C)(C)C + hydrogen atom, [H]; 375.5
C-H: [CH2]C(C)(C)CC=C=C + hydrogen atom, [H]; 429.1

### C=C=CCC(N)=O

C-C: [CH2]C=C=C + N[C]=O; 308.5
C-C: [CH]=C=C + [CH2]C(N)=O; 316.2
C-H: C=C=C[CH]C(N)=O + hydrogen atom, [H]; 344.7
C-H: C=C=[C]CC(N)=O + hydrogen atom, [H]; 363.9
C-H: [CH]=C=CCC(N)=O + hydrogen atom, [H]; 372.8
C-N: C=C=CC[C]=O + amino radical, [NH2]; 410.9
N-H: C=C=CCC([NH])=O + hydrogen atom, [H]; 468.0

### C=C=CCC1CCC1

C-C: [CH2]C=C=C + [CH]1CCC1; 325.4
C-C: [CH]=C=C + [CH2]C1CCC1; 329.7
C-H: C=C=C[CH]C1CCC1 + hydrogen atom, [H]; 364.5
C-H: C=C=[C]CC1CCC1 + hydrogen atom, [H]; 367.4
C-H: [CH]=C=CCC1CCC1 + hydrogen atom, [H]; 376.3
C-H: C=C=CC[C]1CCC1 + hydrogen atom, [H]; 413.2
C-H: C=C=CCC1C[CH]C1 + hydrogen atom, [H]; 417.8
C-H: C=C=CCC1[CH]CC1 + hydrogen atom, [H]; 419.3

### C=C=CCCC

C-C: [CH2]C=C=C + ethyl radical, [CH2]C; 318.3
C-C: [CH]=C=C + [CH2]CC; 332.4
C-H: C=C=C[CH]CC + hydrogen atom, [H]; 362.9
C-H: C=C=[C]CCC + hydrogen atom, [H]; 367.2
C-C: [CH2]CC=C=C + methyl radical, [CH3]; 376.2
C-H: [CH]=C=CCCC + hydrogen atom, [H]; 376.8
C-H: C=C=CC[CH]C + hydrogen atom, [H]; 414.5
C-H: [CH2]CCC=C=C + hydrogen atom, [H]; 423.9

### C=C=CCCC#N

C-C: [CH2]C=C=C + [CH2]C#N; 296.0
C-C: [CH]=C=C + [CH2]CC#N; 338.5
C-H: C=C=C[CH]CC#N + hydrogen atom, [H]; 368.1
C-H: C=C=[C]CCC#N + hydrogen atom, [H]; 373.6
C-H: [CH]=C=CCCC#N + hydrogen atom, [H]; 377.9
C-H: C=C=CC[CH]C#N + hydrogen atom, [H]; 391.7
C-C: [CH2]CC=C=C + [C]#N; 508.7

### C=C=CCCC(=O)O

C-C: [CH2]C=C=C + [CH2]C(=O)O; 308.2
C-C: [CH]=C=C + [CH2]CC(=O)O; 334.1
C-H: C=C=C[CH]CC(=O)O + hydrogen atom, [H]; 364.1
C-H: C=C=[C]CCC(=O)O + hydrogen atom, [H]; 370.3
C-H: [CH]=C=CCCC(=O)O + hydrogen atom, [H]; 377.3
C-C: [CH2]CC=C=C + O=[C]O; 392.0
C-H: C=C=CC[CH]C(=O)O + hydrogen atom, [H]; 396.6
C-O: C=C=CCC[C]=O + hydroxyl radical, [OH]; 458.2
O-H: C=C=CCCC([O])=O + hydrogen atom, [H]; 459.4

### C=C=CCCC(C)=O

C-C: [CH2]C=C=C + [CH2]C(C)=O; 300.2
C-C: [CH]=C=C + [CH2]CC(C)=O; 334.0
C-C: [CH2]CC=C=C + acetyl radical, C[C]=O; 353.3
C-C: C=C=CCC[C]=O + methyl radical, [CH3]; 354.3
C-H: C=C=C[CH]CC(C)=O + hydrogen atom, [H]; 363.5
C-H: C=C=[C]CCC(C)=O + hydrogen atom, [H]; 369.2
C-H: [CH]=C=CCCC(C)=O + hydrogen atom, [H]; 375.3
C-H: C=C=CC[CH]C(C)=O + hydrogen atom, [H]; 387.6
C-H: [CH2]C(=O)CCC=C=C + hydrogen atom, [H]; 403.2

### C=C=CCCC=C

C-C: [CH2]C=C=C + allyl radical, [CH2]C=C; 259.9
C-C: [CH]=C=C + [CH2]CC=C; 333.7
C-H: C=C=CC[CH]C=C + hydrogen atom, [H]; 359.5
C-H: C=C=C[CH]CC=C + hydrogen atom, [H]; 362.3
C-H: C=C=[C]CCC=C + hydrogen atom, [H]; 368.8
C-H: [CH]=C=CCCC=C + hydrogen atom, [H]; 377.7
C-C: [CH2]CC=C=C + vinyl radical, [CH]=C; 421.5
C-H: C=[C]CCC=C=C + hydrogen atom, [H]; 451.2
C-H: [CH]=CCCC=C=C + hydrogen atom, [H]; 464.1